# Geometry of CCO[C@H]1[C@@H](F)CCC[C@H]1C(=O)N[C@H]1CCCCS1, C14H24FNO2S (computed, isolated molecules, Å, at the energy minimum)

Rotational constants (GHz): 0.543, 0.225, 0.192

43
CCO[C@H]1[C@@H](F)CCC[C@H]1C(=O)N[C@H]1CCCCS1 C14H24FNO2S
C 2.66 -1.52 1.27
C 1.30 -1.57 1.92
O 0.60 -0.37 1.58
C -0.72 -0.30 2.10
C -0.74 0.46 3.42
F 0.05 -0.22 4.35
C -0.22 1.87 3.26
C -1.07 2.62 2.23
C -1.12 1.87 0.91
C -1.63 0.45 1.12
C -1.85 -0.28 -0.20
O -2.97 -0.46 -0.65
N -0.72 -0.65 -0.85
C -0.78 -1.40 -2.10
C -1.13 -0.50 -3.28
C -0.06 0.55 -3.58
C 1.29 -0.06 -3.92
C 1.84 -0.89 -2.77
S 0.77 -2.29 -2.34
H 2.56 -1.47 0.19
H 3.21 -0.65 1.62
H 3.22 -2.42 1.52
H 0.72 -2.43 1.55
H 1.38 -1.65 3.01
H -1.10 -1.32 2.27
H -1.76 0.46 3.81
H 0.82 1.82 2.93
H -0.24 2.37 4.23
H -0.66 3.63 2.09
H -2.08 2.74 2.61
H -1.77 2.39 0.20
H -0.12 1.84 0.46
H -2.62 0.50 1.57
H 0.14 -0.59 -0.33
H -1.54 -2.17 -2.00
H -2.08 -0.02 -3.06
H -1.27 -1.14 -4.16
H 0.05 1.21 -2.71
H -0.40 1.17 -4.41
H 2.01 0.73 -4.15
H 1.20 -0.70 -4.81
H 2.00 -0.27 -1.89
H 2.80 -1.35 -3.03